**Proton affinities (calculated, isolated molecules, 298.15 K, ±0.5 kcal/mol)**

CN(C)c1ccnc(CO)n1

ion formed: atom; proton affinity (kcal/mol)
CN(C)c1cc[nH+]c(CO)n1: N; 237.7
CN(C)c1ccnc(CO)[nH+]1: N; 230.3
C[NH+](C)c1ccnc(CO)n1: N; 211.2

COC(=O)C1CCSCC1

COC(=[OH+])C1CCSCC1: O; 207.6
COC(=O)C1CC[SH+]CC1: S; 203.2